Conformers (computed, gas phase, atoms numbered as in the SMILES, hydrogens last, ±0.4 kJ/mol):

O=C1[C@H](OC(F)(F)F)CC[C@H]1C1CCC1:

{"conformer": "1", "shape": "C2-C3-O4-C5 125°; C3-O4-C5-F6 178°; C10-C11-C12-C13 -171°", "energy_above_the_lowest_kj_per_mol": 0.00}
{"conformer": "2", "shape": "C2-C3-O4-C5 114°; C3-O4-C5-F6 -178°; C10-C11-C12-C13 70°", "energy_above_the_lowest_kj_per_mol": 0.26}
{"conformer": "3", "shape": "C2-C3-O4-C5 114°; C3-O4-C5-F6 -58°; C10-C11-C12-C13 -52°", "energy_above_the_lowest_kj_per_mol": 0.94}
{"conformer": "4", "shape": "C2-C3-O4-C5 112°; C3-O4-C5-F6 -59°; C10-C11-C12-C13 -71°", "energy_above_the_lowest_kj_per_mol": 5.49}
{"conformer": "5", "shape": "C2-C3-O4-C5 -76°; C3-O4-C5-F6 161°; C10-C11-C12-C13 -66°", "energy_above_the_lowest_kj_per_mol": 5.78}

O=C1[C@H](OC(F)(F)F)CC[C@@H]1C1CCC1:

{"conformer": "1", "shape": "C2-C3-O4-C5 148°; C3-O4-C5-F6 177°; C10-C11-C12-C13 73°", "energy_above_the_lowest_kj_per_mol": 0.00}
{"conformer": "2", "shape": "C2-C3-O4-C5 108°; C3-O4-C5-F6 -177°; C10-C11-C12-C13 64°", "energy_above_the_lowest_kj_per_mol": 2.02}
{"conformer": "3", "shape": "C2-C3-O4-C5 116°; C3-O4-C5-F6 -179°; C10-C11-C12-C13 -71°", "energy_above_the_lowest_kj_per_mol": 2.49}
{"conformer": "4", "shape": "C2-C3-O4-C5 145°; C3-O4-C5-F6 56°; C10-C11-C12-C13 171°", "energy_above_the_lowest_kj_per_mol": 3.23}
{"conformer": "5", "shape": "C2-C3-O4-C5 114°; C3-O4-C5-F6 -178°; C10-C11-C12-C13 173°", "energy_above_the_lowest_kj_per_mol": 4.03}